Bond lengths and angles of c1cn[nH]c1, computed (gas phase, atoms numbered as in the SMILES, hydrogens last):

{"bond": "C1:C2", "length_angstrom": 1.409}
{"bond": "C2:N3", "length_angstrom": 1.329}
{"bond": "N3:N4", "length_angstrom": 1.343}
{"bond": "N4:C5", "length_angstrom": 1.351}
{"bond": "C5:C1", "length_angstrom": 1.376}

{"angle": "C2-C1-C5", "value_degrees": 104.5}
{"angle": "C1-C2-N3", "value_degrees": 111.9}
{"angle": "C2-N3-N4", "value_degrees": 104.1}
{"angle": "N3-N4-C5", "value_degrees": 113.2}
{"angle": "N4-C5-C1", "value_degrees": 106.3}